Computed bond strengths (isolated molecules, 298.15 K, some bonds left out, from a machine-learned potential, ±2 kJ/mol)

**CCCNCC#N**

{"bond": "C-C", "radicals_formed": "[CH3] + [CH2]CNCC#N", "bond_dissociation_enthalpy_kj_per_mol": 376}
{"bond": "C-C", "radicals_formed": "[CH2]C + [CH2]NCC#N", "bond_dissociation_enthalpy_kj_per_mol": 349}
{"bond": "C-N", "radicals_formed": "[CH2]CC + N#CC[NH]", "bond_dissociation_enthalpy_kj_per_mol": 359}
{"bond": "C-N", "radicals_formed": "CCC[NH] + [CH2]C#N", "bond_dissociation_enthalpy_kj_per_mol": 314}
{"bond": "C-C", "radicals_formed": "[CH2]NCCC + [C]#N", "bond_dissociation_enthalpy_kj_per_mol": 470}
{"bond": "C-H", "radicals_formed": "[CH2]CCNCC#N + [H]", "bond_dissociation_enthalpy_kj_per_mol": 422}
{"bond": "C-H", "radicals_formed": "C[CH]CNCC#N + [H]", "bond_dissociation_enthalpy_kj_per_mol": 414}
{"bond": "C-H", "radicals_formed": "CC[CH]NCC#N + [H]", "bond_dissociation_enthalpy_kj_per_mol": 392}
{"bond": "N-H", "radicals_formed": "CCC[N]CC#N + [H]", "bond_dissociation_enthalpy_kj_per_mol": 404}
{"bond": "C-H", "radicals_formed": "CCCN[CH]C#N + [H]", "bond_dissociation_enthalpy_kj_per_mol": 348}

**CP(C)C(CN)CBr**

{"bond": "C-P", "radicals_formed": "[CH3] + C[P]C(CN)CBr", "bond_dissociation_enthalpy_kj_per_mol": 311}
{"bond": "C-P", "radicals_formed": "C[P]C + NC[CH]CBr", "bond_dissociation_enthalpy_kj_per_mol": 284}
{"bond": "C-C", "radicals_formed": "CP(C)[CH]CBr + [CH2]N", "bond_dissociation_enthalpy_kj_per_mol": 312}
{"bond": "C-N", "radicals_formed": "[CH2]C(CBr)P(C)C + [NH2]", "bond_dissociation_enthalpy_kj_per_mol": 354}
{"bond": "C-C", "radicals_formed": "CP(C)[CH]CN + [CH2]Br", "bond_dissociation_enthalpy_kj_per_mol": 354}
{"bond": "C-Br", "radicals_formed": "[CH2]C(CN)P(C)C + [Br]", "bond_dissociation_enthalpy_kj_per_mol": 293}
{"bond": "C-H", "radicals_formed": "[CH2]P(C)C(CN)CBr + [H]", "bond_dissociation_enthalpy_kj_per_mol": 407}
{"bond": "C-H", "radicals_formed": "CP(C)[C](CN)CBr + [H]", "bond_dissociation_enthalpy_kj_per_mol": 382}
{"bond": "C-H", "radicals_formed": "CP(C)C([CH]N)CBr + [H]", "bond_dissociation_enthalpy_kj_per_mol": 380}
{"bond": "N-H", "radicals_formed": "CP(C)C(C[NH])CBr + [H]", "bond_dissociation_enthalpy_kj_per_mol": 415}
{"bond": "C-H", "radicals_formed": "CP(C)C([CH]Br)CN + [H]", "bond_dissociation_enthalpy_kj_per_mol": 409}

**O=NC(CCF)c1ccccc1**

{"bond": "C-N", "radicals_formed": "[N]=O + FCC[CH]c1ccccc1", "bond_dissociation_enthalpy_kj_per_mol": 119}
{"bond": "C-C", "radicals_formed": "O=N[CH]c1ccccc1 + [CH2]CF", "bond_dissociation_enthalpy_kj_per_mol": 241}
{"bond": "C-F", "radicals_formed": "[CH2]CC(N=O)c1ccccc1 + [F]", "bond_dissociation_enthalpy_kj_per_mol": 473}
{"bond": "C-C", "radicals_formed": "O=N[CH]CCF + [c]1ccccc1", "bond_dissociation_enthalpy_kj_per_mol": 303}
{"bond": "C-H", "radicals_formed": "O=N[C](CCF)c1ccccc1 + [H]", "bond_dissociation_enthalpy_kj_per_mol": 276}
{"bond": "C-H", "radicals_formed": "O=NC(C[CH]F)c1ccccc1 + [H]", "bond_dissociation_enthalpy_kj_per_mol": 419}
{"bond": "C-H", "radicals_formed": "O=NC(CCF)c1[c]cccc1 + [H]", "bond_dissociation_enthalpy_kj_per_mol": 472}
{"bond": "C-H", "radicals_formed": "O=NC(CCF)c1c[c]ccc1 + [H]", "bond_dissociation_enthalpy_kj_per_mol": 472}
{"bond": "C-H", "radicals_formed": "O=NC(CCF)c1cc[c]cc1 + [H]", "bond_dissociation_enthalpy_kj_per_mol": 473}

**N#CCC(=S)B(O)O**

{"bond": "C-C", "radicals_formed": "[C]#N + [CH2]C(=S)B(O)O", "bond_dissociation_enthalpy_kj_per_mol": 405}
{"bond": "C-C", "radicals_formed": "[CH2]C#N + OB(O)[C]=S", "bond_dissociation_enthalpy_kj_per_mol": 290}
{"bond": "C-B", "radicals_formed": "N#CC[C]=S + O[B]O", "bond_dissociation_enthalpy_kj_per_mol": 418}
{"bond": "C-H", "radicals_formed": "N#C[CH]C(=S)B(O)O + [H]", "bond_dissociation_enthalpy_kj_per_mol": 331}
{"bond": "O-H", "radicals_formed": "N#CCC(=S)B([O])O + [H]", "bond_dissociation_enthalpy_kj_per_mol": 475}

**Nc1nc(=O)[nH]cc1CCO**

{"bond": "C-N", "radicals_formed": "[NH2] + O=c1n[c]c(CCO)c[nH]1", "bond_dissociation_enthalpy_kj_per_mol": 450}
{"bond": "C-C", "radicals_formed": "Nc1[c]c[nH]c(=O)n1 + [CH2]CO", "bond_dissociation_enthalpy_kj_per_mol": 453}
{"bond": "C-C", "radicals_formed": "[CH2]c1c[nH]c(=O)nc1N + [CH2]O", "bond_dissociation_enthalpy_kj_per_mol": 319}
{"bond": "C-O", "radicals_formed": "[CH2]Cc1c[nH]c(=O)nc1N + [OH]", "bond_dissociation_enthalpy_kj_per_mol": 400}
{"bond": "N-H", "radicals_formed": "[NH]c1nc(=O)[nH]cc1CCO + [H]", "bond_dissociation_enthalpy_kj_per_mol": 444}
{"bond": "N-H", "radicals_formed": "NC1=NC(=O)[N]C=C1CCO + [H]", "bond_dissociation_enthalpy_kj_per_mol": 418}
{"bond": "C-H", "radicals_formed": "Nc1nc(=O)[nH][c]c1CCO + [H]", "bond_dissociation_enthalpy_kj_per_mol": 467}
{"bond": "C-H", "radicals_formed": "Nc1nc(=O)[nH]cc1[CH]CO + [H]", "bond_dissociation_enthalpy_kj_per_mol": 376}
{"bond": "C-H", "radicals_formed": "Nc1nc(=O)[nH]cc1C[CH]O + [H]", "bond_dissociation_enthalpy_kj_per_mol": 399}
{"bond": "O-H", "radicals_formed": "Nc1nc(=O)[nH]cc1CC[O] + [H]", "bond_dissociation_enthalpy_kj_per_mol": 442}

**CC(C)(C)CC=CC(=O)Cc1ccccc1**

{"bond": "C-C", "radicals_formed": "[CH3] + C[C](C)CC=CC(=O)Cc1ccccc1", "bond_dissociation_enthalpy_kj_per_mol": 366}
{"bond": "C-C", "radicals_formed": "C[C](C)C + [CH2]C=CC(=O)Cc1ccccc1", "bond_dissociation_enthalpy_kj_per_mol": 297}
{"bond": "C-C", "radicals_formed": "[CH2]C(C)(C)C + [CH]=CC(=O)Cc1ccccc1", "bond_dissociation_enthalpy_kj_per_mol": 434}
{"bond": "C-C", "radicals_formed": "[CH]=CCC(C)(C)C + O=[C]Cc1ccccc1", "bond_dissociation_enthalpy_kj_per_mol": 413}
{"bond": "C-C", "radicals_formed": "CC(C)(C)CC=C[C]=O + [CH2]c1ccccc1", "bond_dissociation_enthalpy_kj_per_mol": 302}
{"bond": "C-C", "radicals_formed": "[CH2]C(=O)C=CCC(C)(C)C + [c]1ccccc1", "bond_dissociation_enthalpy_kj_per_mol": 409}
{"bond": "C-H", "radicals_formed": "[CH2]C(C)(C)CC=CC(=O)Cc1ccccc1 + [H]", "bond_dissociation_enthalpy_kj_per_mol": 429}
{"bond": "C-H", "radicals_formed": "CC(C)(C)[CH]C=CC(=O)Cc1ccccc1 + [H]", "bond_dissociation_enthalpy_kj_per_mol": 360}
{"bond": "C-H", "radicals_formed": "CC(C)(C)C[C]=CC(=O)Cc1ccccc1 + [H]", "bond_dissociation_enthalpy_kj_per_mol": 446}
{"bond": "C-H", "radicals_formed": "CC(C)(C)CC=[C]C(=O)Cc1ccccc1 + [H]", "bond_dissociation_enthalpy_kj_per_mol": 459}
{"bond": "C-H", "radicals_formed": "CC(C)(C)CC=CC(=O)[CH]c1ccccc1 + [H]", "bond_dissociation_enthalpy_kj_per_mol": 354}
{"bond": "C-H", "radicals_formed": "CC(C)(C)CC=CC(=O)Cc1[c]cccc1 + [H]", "bond_dissociation_enthalpy_kj_per_mol": 474}
{"bond": "C-H", "radicals_formed": "CC(C)(C)CC=CC(=O)Cc1c[c]ccc1 + [H]", "bond_dissociation_enthalpy_kj_per_mol": 471}
{"bond": "C-H", "radicals_formed": "CC(C)(C)CC=CC(=O)Cc1cc[c]cc1 + [H]", "bond_dissociation_enthalpy_kj_per_mol": 473}